Interaction energies of C#CCC1CC1 and Br (hydrogen bromide), C···Br (calculated, isolated molecules, molecules kept rigid in the shapes that they have in contact, zero with the same shapes far apart, from a machine-learned potential, ±0.4 kJ/mol):

distance (Å): interaction energy (kJ/mol)
3.26: -9.5
3.46: -17.3
3.66: -19.1
3.86: -18.0
4.06: -15.8
4.36: -12.1
4.66: -8.9
5.16: -5.3
5.66: -3.1
6.66: -1.2
7.66: -0.6
9.66: -0.2